# Calculated conformers of C[C@@H](CCC(N)=O)ON=O (gas phase, atoms numbered as in the SMILES, hydrogens last, from a machine-learned potential, ±0.4 kJ/mol)

| conformer | shape | ΔE (kJ/mol) |
| --- | --- | --- |
| 1 | C1-C2-C3-C4 -177°; C2-C3-C4-C5 67°; C3-C4-C5-N6 -160°; C4-C5-N6-H19 3°; C1-C2-O8-N9 93° | 0.00 |
| 2 | C1-C2-C3-C4 -179°; C2-C3-C4-C5 171°; C3-C4-C5-N6 150°; C4-C5-N6-H19 -3°; C1-C2-O8-N9 94° | 4.44 |
| 3 | C1-C2-C3-C4 -179°; C2-C3-C4-C5 173°; C3-C4-C5-N6 151°; C4-C5-N6-H19 174°; C1-C2-O8-N9 110° | 4.61 |
| 4 | C1-C2-C3-C4 -177°; C2-C3-C4-C5 67°; C3-C4-C5-N6 -163°; C4-C5-N6-H19 8°; C1-C2-O8-N9 -61° | 6.12 |